**Computed electron affinities of radicals (isolated molecules, 298.15 K, from a machine-learned potential, ±2 kJ/mol)**

| radical | anion | electron affinity (kJ/mol) |
| --- | --- | --- |
| C=C[CH]C(=O)c1cccc(NC(C)=O)c1 | C=C[CH-]C(=O)c1cccc(NC(C)=O)c1 | 210.3 |
| C=CCC(=O)c1cccc([N]C(C)=O)c1 | C=CCC(=O)c1cccc([N-]C(C)=O)c1 | 289.9 |
| [CH2]C(=O)Nc1cccc(C(=O)CC=C)c1 | C=CCC(=O)c1cccc(NC([CH2-])=O)c1 | 213.0 |
| C=C[CH]C(=O)c1cccc(O)c1 | C=C[CH-]C(=O)c1cccc(O)c1 | 208.0 |
| C=CCC(=O)c1cccc([O])c1 | C=CCC(=O)c1cccc([O-])c1 | 257.4 |
| C=C[CH]C(=O)c1cccc(SC)c1 | C=C[CH-]C(=O)c1cccc(SC)c1 | 206.3 |
| C=C[CH]C(=O)c1cccc([N+](=O)[O-])c1 | C=C[CH-]C(=O)c1cccc([N+](=O)[O-])c1 | 235.3 |
| C=C[CH]C(=O)c1ccccc1 | C=C[CH-]C(=O)c1ccccc1 | 197.4 |
| C=Cc1cccc(C(=O)[CH]C#N)c1 | C=Cc1cccc(C(=O)[CH-]C#N)c1 | 294.1 |
| C=Cc1cccc(C(=O)[CH]C(=O)OC)c1 | C=Cc1cccc(C(=O)[CH-]C(=O)OC)c1 | 288.6 |
| C=Cc1cccc(C(=O)[CH]C(C)C)c1 | C=Cc1cccc(C(=O)[CH-]C(C)C)c1 | 201.0 |